Bond lengths and angles of CO/C=C/CC(C)(C)C, calculated (gas phase, atoms numbered as in the SMILES, hydrogens last)

bond   length (Å)
C1-O2  1.412
O2-C3  1.356
C3=C4  1.336
C4-C5  1.498
C5-C6  1.541
C6-C7  1.525
C6-C8  1.527
C6-C9  1.526

angle     value (degrees)
C1-O2-C3  115.7
O2-C3-C4  128.0
C3-C4-C5  121.5
C4-C5-C6  115.3
C5-C6-C7  110.2
C5-C6-C8  110.4
C5-C6-C9  108.0
C7-C6-C8  109.7
C7-C6-C9  109.4
C8-C6-C9  109.1